Conformers of CS[C@H]1C[C@H](OC(C)=O)OC1=O (computed, isolated molecules, atoms numbered as in the SMILES, hydrogens last, from a machine-learned potential, ±0.1 kcal/mol)

| conformer | shape | ΔE (kcal/mol) |
| --- | --- | --- |
| 1 | C1-S2-C3-C4 172°; C4-C5-O6-C7 164°; C5-O6-C7-C8 175° | 0.00 |
| 2 | C1-S2-C3-C4 -176°; C4-C5-O6-C7 161°; C5-O6-C7-C8 177° | 0.16 |
| 3 | C1-S2-C3-C4 172°; C4-C5-O6-C7 85°; C5-O6-C7-C8 178° | 0.38 |
| 4 | C1-S2-C3-C4 -71°; C4-C5-O6-C7 163°; C5-O6-C7-C8 175° | 0.54 |
| 5 | C1-S2-C3-C4 -71°; C4-C5-O6-C7 85°; C5-O6-C7-C8 177° | 0.95 |